Calculated electron affinities of radicals (gas phase, 298.15 K, ±0.5 kcal/mol):

radical: anion; electron affinity (kcal/mol)
O=CC1C[N]CCO1: O=CC1C[N-]CCO1; 30.4
CCN1C[C](C(N)=O)CC1=O: CCN1C[C-](C(N)=O)CC1=O; 40.6
CCN1CC(C(N)=O)[CH]C1=O: CCN1CC(C(N)=O)[CH-]C1=O; 46.7
[CH2]S(=O)C=C(C)CCl: [CH2-]S(=O)C=C(C)CCl; 47.9
[CH2]C(=O)c1ccc(NC(C)=O)o1: [CH2-]C(=O)c1ccc(NC(C)=O)o1; 49.1
[CH2]C(=O)Nc1ccc(C(C)=O)o1: [CH2-]C(=O)Nc1ccc(C(C)=O)o1; 54.8
[CH2]C(=O)C(O)CCl: [CH2-]C(=O)C(O)CCl; 59.7
CC(=O)C([O])CCl: CC(=O)C([O-])CCl; 64.9
CC(=O)[N]c1ccc(C(C)=O)o1: CC(=O)[N-]c1ccc(C(C)=O)o1; 66.8
C[N]c1nnc(C(F)(F)OC)c(N)c1C#N: C[N-]c1nnc(C(F)(F)OC)c(N)c1C#N; 70.9
COCC(=O)C=C([O])CF: COCC(=O)C=C([O-])CF; 73.8
CCN1CC(C([NH])=O)CC1=O: CCN1CC(C([NH-])=O)CC1=O; 76.2
CNc1nnc(C(F)(F)OC)c([NH])c1C#N: CNc1nnc(C(F)(F)OC)c([NH-])c1C#N; 77.4
NCC[N]C(=O)OC[N+](=O)[O-]: NCC[N-]C(=O)OC[N+](=O)[O-]; 79.4